Calculated conformers (isolated molecules, atoms numbered as in the SMILES, hydrogens last, ±0.4 kJ/mol):

CC(=O)[C@H]1NCNC[C@@H]1C(N)=O

| conformer | shape | ΔE (kJ/mol) |
| --- | --- | --- |
| 1 | C1-C2-C4-N5 73°; C8-C9-C10-N11 134°; C9-C10-N11-H24 23°; C2 on C4 equatorial; C10 on C9 equatorial | 0.0 |
| 2 | C1-C2-C4-N5 -37°; C8-C9-C10-N11 -116°; C9-C10-N11-H24 -176°; C2 on C4 equatorial; C10 on C9 equatorial; hydrogen bond N11-H···O3 1.97 Å | 12.1 |
| 3 | C1-C2-C4-N5 52°; C8-C9-C10-N11 109°; C9-C10-N11-H24 29°; C2 on C4 equatorial; C10 on C9 equatorial | 18.7 |
| 4 | C1-C2-C4-N5 -96°; C8-C9-C10-N11 67°; C9-C10-N11-H24 176°; C2 on C4 equatorial; C10 on C9 equatorial | 25.7 |

C=C[C@H](CO)S/C=C\C#CC

| conformer | shape | ΔE (kJ/mol) |
| --- | --- | --- |
| 1 | C1-C2-C3-C4 8°; C2-C3-C4-O5 175°; C3-C4-O5-H18 54°; C2-C3-S6-C7 60°; C3-S6-C7-C8 160° | 0.0 |
| 2 | C1-C2-C3-C4 -123°; C2-C3-C4-O5 172°; C3-C4-O5-H18 52°; C2-C3-S6-C7 -73°; C3-S6-C7-C8 -177° | 2.9 |
| 3 | C1-C2-C3-C4 9°; C2-C3-C4-O5 -68°; C3-C4-O5-H18 -66°; C2-C3-S6-C7 52°; C3-S6-C7-C8 167° | 4.2 |
| 4 | C1-C2-C3-C4 -129°; C2-C3-C4-O5 -61°; C3-C4-O5-H18 -56°; C2-C3-S6-C7 -172°; C3-S6-C7-C8 -159° | 5.1 |
| 5 | C1-C2-C3-C4 -126°; C2-C3-C4-O5 -55°; C3-C4-O5-H18 -59°; C2-C3-S6-C7 -51°; C3-S6-C7-C8 -174° | 5.5 |

C(=N\c1ccsc1)/n1cnnn1

| conformer | shape | ΔE (kJ/mol) |
| --- | --- | --- |
| 1 | C1-N2-C3-C4 -143°; N2-C1-N8-C9 3° | 0.0 |
| 2 | C1-N2-C3-C4 -141°; N2-C1-N8-C9 -175° | 20.5 |

C=C[C@H](Cl)OC/C=C/c1ccc(F)cc1

| conformer | shape | ΔE (kJ/mol) |
| --- | --- | --- |
| 1 | C1-C2-C3-Cl4 -111°; C2-C3-O5-C6 -175°; C3-O5-C6-C7 62°; O5-C6-C7-C8 -115°; C7-C8-C9-C10 -164° | 0.0 |
| 2 | C1-C2-C3-Cl4 124°; C2-C3-O5-C6 -173°; C3-O5-C6-C7 63°; O5-C6-C7-C8 -116°; C7-C8-C9-C10 16° | 0.2 |
| 3 | C1-C2-C3-Cl4 -113°; C2-C3-O5-C6 -173°; C3-O5-C6-C7 63°; O5-C6-C7-C8 -119°; C7-C8-C9-C10 -9° | 0.4 |
| 4 | C1-C2-C3-Cl4 124°; C2-C3-O5-C6 -173°; C3-O5-C6-C7 62°; O5-C6-C7-C8 -118°; C7-C8-C9-C10 -11° | 0.6 |
| 5 | C1-C2-C3-Cl4 127°; C2-C3-O5-C6 -163°; C3-O5-C6-C7 80°; O5-C6-C7-C8 8°; C7-C8-C9-C10 172° | 4.0 |